## Conformers (computed, isolated molecules, atoms numbered as in the SMILES, hydrogens last, ±0.004 eV)

### C=C[C@H]1C[C@@H](SC)CCC1=O

conformer: shape | energy above the lowest (eV)
1: C1-C2-C3-C4 109°; C4-C5-S6-C7 -69° | 0.000
2: C1-C2-C3-C4 109°; C4-C5-S6-C7 -169° | 0.006
3: C1-C2-C3-C4 6°; C4-C5-S6-C7 -69° | 0.018
4: C1-C2-C3-C4 6°; C4-C5-S6-C7 -169° | 0.019
5: C1-C2-C3-C4 109°; C4-C5-S6-C7 61° | 0.022

### CN(C)C(=O)C(=O)c1ccc(C(F)(F)F)cc1

1: C1-N2-C4-O5 -5°; N2-C4-C6-O7 -59°; C4-C6-C8-C9 177°; C10-C11-C12-F13 60° | 0.000
2: C1-N2-C4-O5 -5°; N2-C4-C6-O7 -61°; C4-C6-C8-C9 -5°; C10-C11-C12-F13 148° | 0.000
3: C1-N2-C4-O5 -4°; N2-C4-C6-O7 -63°; C4-C6-C8-C9 -4°; C10-C11-C12-F13 -99° | 0.001
4: C1-N2-C4-O5 -179°; N2-C4-C6-O7 -61°; C4-C6-C8-C9 176°; C10-C11-C12-F13 -22° | 0.001
5: C1-N2-C4-O5 6°; N2-C4-C6-O7 60°; C4-C6-C8-C9 4°; C10-C11-C12-F13 44° | 0.002

### NC(=O)C[C@H](O)Cc1ccccc1

1: H14-N1-C2-O3 2°; N1-C2-C4-C5 -154°; C2-C4-C5-O6 -63°; C4-C5-O6-H19 54°; C4-C5-C7-C8 -63°; hydrogen bond O6-H···O3 1.95 Å | 0.000
2: H14-N1-C2-O3 178°; N1-C2-C4-C5 143°; C2-C4-C5-O6 64°; C4-C5-O6-H19 -50°; C4-C5-C7-C8 -59°; hydrogen bond O6-H···O3 1.97 Å | 0.003
3: H14-N1-C2-O3 175°; N1-C2-C4-C5 -156°; C2-C4-C5-O6 -63°; C4-C5-O6-H19 54°; C4-C5-C7-C8 52°; hydrogen bond O6-H···O3 1.95 Å | 0.021
4: H14-N1-C2-O3 -167°; N1-C2-C4-C5 -58°; C2-C4-C5-O6 70°; C4-C5-O6-H19 -174°; C4-C5-C7-C8 179°; hydrogen bond N1-H···O6 2.09 Å | 0.037

### O=C[C@H]1NC[C@]2(C(=O)Oc3cccc(C(F)F)n3)CNCN[C@H]2N1

1: O1-C2-C3-N4 31°; C5-C6-C7-O8 -41°; C6-C7-O9-C10 177°; C7-O9-C10-C11 64°; C13-C14-C15-F16 -69°; C2 on C3 equatorial; C7 on C6 axial; C19 on C6 equatorial; N22 on C23 equatorial; C5 on C6 equatorial; C7 on C6 axial; N24 on C23 equatorial | 0.000
2: O1-C2-C3-N4 -153°; C5-C6-C7-O8 -128°; C6-C7-O9-C10 174°; C7-O9-C10-C11 -63°; C13-C14-C15-F16 -83°; C2 on C3 equatorial; C7 on C6 axial; C19 on C6 equatorial; N22 on C23 equatorial; C5 on C6 equatorial; C7 on C6 axial; N24 on C23 equatorial; hydrogen bond N20-H···O8 2.23 Å | 0.040
3: O1-C2-C3-N4 118°; C5-C6-C7-O8 145°; C6-C7-O9-C10 178°; C7-O9-C10-C11 50°; C13-C14-C15-F16 -50°; C2 on C3 equatorial; C7 on C6 axial; C19 on C6 equatorial; N22 on C23 equatorial; C5 on C6 equatorial; C7 on C6 axial; N24 on C23 equatorial; hydrogen bond N22-H···O8 2.22 Å | 0.043
4: O1-C2-C3-N4 70°; C5-C6-C7-O8 147°; C6-C7-O9-C10 -180°; C7-O9-C10-C11 69°; C13-C14-C15-F16 -41°; C2 on C3 equatorial; C7 on C6 axial; C19 on C6 equatorial; N22 on C23 equatorial; C5 on C6 equatorial; C7 on C6 axial; N24 on C23 equatorial; hydrogen bond N22-H···O8 2.21 Å | 0.044
5: O1-C2-C3-N4 108°; C5-C6-C7-O8 -25°; C6-C7-O9-C10 -180°; C7-O9-C10-C11 -42°; C13-C14-C15-F16 -94°; C2 on C3 equatorial; C7 on C6 axial; C19 on C6 equatorial; N22 on C23 equatorial; C5 on C6 equatorial; C7 on C6 axial; N24 on C23 equatorial | 0.097